Bonds broken and formed, computed (isolated molecules, 298.15 K, bond dissociation enthalpies in kJ/mol, machine-learned potential, ±2 kJ/mol)

C=CCC(N)CCN + O (water) → NCCC(N)O + C=CC (propene)
Broken: C-C in C=CCC(N)CCN 288, O-H in O (water) 496
Formed: C-O in NCCC(N)O 408, C-H in C=CC (propene) 366
ΔH = 784 - 774 = 10 kJ/mol